# Heats of reaction (calculated, isolated molecules, 298.15 K, from a machine-learned potential, ±0.03 eV)

| reaction | ΔH (eV) |
| --- | --- |
| C=CCC=CC(=O)CO + [H][H] (hydrogen) → C=CCC=CC(O)CO | -0.515 |
| C=CCC=CC(=O)CO + [H][H] (hydrogen) → CCCC=CC(=O)CO | -1.322 |
| C=CCC=CC(=O)CO → C=CCC=CC(=O)C=O + [H][H] (hydrogen) | 1.037 |
| C=CCC=CC(=O)CO + Cl (hydrogen chloride) → CC(Cl)CC=CC(=O)CO | -0.753 |
| N#CCNCC(=O)O + CO (methanol) → COC(=O)CNCC#N + O (water) | -0.226 |
| N#CCNCC(=O)O + ClCl (chlorine) → N#CCNC(Cl)C(=O)O + Cl (hydrogen chloride) | -1.223 |
| N#CCNCC(=O)O → CNCC#N + O=C=O (carbon dioxide) | -0.296 |
| ON=Cc1csnn1 + ClCl (chlorine) → ON=Cc1nnsc1Cl + Cl (hydrogen chloride) | -0.920 |
| ON=Cc1csnn1 + O[N+](=O)[O-] (nitric acid) → O=[N+]([O-])c1snnc1C=NO + O (water) | -0.663 |
| ON=Cc1csnn1 + [H][H] (hydrogen) → ONCc1csnn1 | -0.567 |
| ON=Cc1csnn1 + C (methane) → C=NO + Cc1csnn1 | 0.284 |
| COCc1cccnc1 (3-methoxymethylpyridine) + O[N+](=O)[O-] (nitric acid) → COCc1ccc([N+](=O)[O-])nc1 + O (water) | -1.252 |
| COCc1cccnc1 (3-methoxymethylpyridine) + ClCl (chlorine) → ClCOCc1cccnc1 + Cl (hydrogen chloride) | -1.406 |
| COCc1cccnc1 (3-methoxymethylpyridine) + ClCl (chlorine) → COC(Cl)c1cccnc1 + Cl (hydrogen chloride) | -1.441 |
| COCc1cccnc1 (3-methoxymethylpyridine) + C (methane) → COC (dimethyl ether) + Cc1cccnc1 (3-methylpyridine) | 0.181 |
| NC1CCSCC1F + OO (hydrogen peroxide) → NC1CCS(=O)CC1F + O (water) | -2.261 |
| NC1CCSCC1F + ClCl (chlorine) → NC1(Cl)CCSCC1F + Cl (hydrogen chloride) | -1.511 |
| NC1CCSCC1F + ClCl (chlorine) → NC1CCSC(Cl)C1F + Cl (hydrogen chloride) | -1.166 |
| C=Cc1cccnc1 (3-vinylpyridine) + O[N+](=O)[O-] (nitric acid) → C=Cc1cccnc1[N+](=O)[O-] + O (water) | -1.130 |
| C=Cc1cccnc1 (3-vinylpyridine) + O (water) → OCCc1cccnc1 (3-(2-hydroxyethyl)pyridine) | -0.313 |
| C=Cc1cccnc1 (3-vinylpyridine) + [H][H] (hydrogen) → CCc1cccnc1 (3-ethylpyridine) | -1.230 |
| C=Cc1cccnc1 (3-vinylpyridine) + ClCl (chlorine) → C=Cc1ccc(Cl)nc1 + Cl (hydrogen chloride) | -1.335 |
| FC(F)(F)C1CCC1 (trifluoromethylcyclobutane) + ClCl (chlorine) → FC(F)(F)C1CCC1Cl + Cl (hydrogen chloride) | -1.317 |
| FC(F)(F)C1CCC1 (trifluoromethylcyclobutane) + [H][H] (hydrogen) → CCCCC(F)(F)F | -1.492 |
| FC(F)(F)C1CCC1 (trifluoromethylcyclobutane) + ClCl (chlorine) → FC(F)(F)C1(Cl)CCC1 + Cl (hydrogen chloride) | -1.203 |
| FC(F)(F)C1CCC1 (trifluoromethylcyclobutane) + [H][H] (hydrogen) → CCC(C)C(F)(F)F | -1.522 |
| C#Cc1nnns1 + [H][H] (hydrogen) → C=Cc1nnns1 | -1.994 |
| C#Cc1nnns1 + C (methane) → C#C (acetylene) + Cc1nnns1 | 0.070 |